# Computed bond lengths and angles (isolated molecules, atoms numbered as in the SMILES, hydrogens last)

## O=C1C=CC=C[C@@H]1Br

| bond | length (Å) |
| --- | --- |
| O1=C2 | 1.214 |
| C2-C3 | 1.467 |
| C3=C4 | 1.347 |
| C4-C5 | 1.456 |
| C5=C6 | 1.341 |
| C6-C7 | 1.484 |
| C7-Br8 | 1.975 |
| C7-C2 | 1.521 |
| C3-H9 | 1.080 |
| C4-H10 | 1.081 |
| C5-H11 | 1.080 |
| C6-H12 | 1.081 |
| C7-H13 | 1.085 |

| angle | value (degrees) |
| --- | --- |
| O1-C2-C3 | 122.9 |
| O1-C2-C7 | 120.5 |
| C3-C2-C7 | 116.6 |
| C2-C3-C4 | 120.1 |
| C3-C4-C5 | 122.1 |
| C4-C5-C6 | 121.3 |
| C5-C6-C7 | 120.7 |
| C6-C7-Br8 | 107.4 |
| C6-C7-C2 | 115.9 |
| Br8-C7-C2 | 105.2 |

## CSc1coc2c(/C=C\c3csnn3)cccc12

| bond | length (Å) |
| --- | --- |
| C1-S2 | 1.809 |
| S2-C3 | 1.746 |
| C3:C4 | 1.355 |
| C4:O5 | 1.365 |
| O5:C6 | 1.364 |
| C6:C7 | 1.393 |
| C7-C8 | 1.472 |
| C8=C9 | 1.341 |
| C9-C10 | 1.459 |
| C10:C11 | 1.376 |
| C11:S12 | 1.680 |
| S12:N13 | 1.686 |
| N13:N14 | 1.282 |
| C7:C15 | 1.396 |
| C15:C16 | 1.401 |
| C16:C17 | 1.387 |
| C17:C18 | 1.395 |
| C18:C3 | 1.446 |
| C18:C6 | 1.395 |
| N14:C10 | 1.374 |
| C1-H19 | 1.086 |
| C1-H20 | 1.087 |
| C1-H21 | 1.088 |
| C4-H22 | 1.075 |
| C8-H23 | 1.083 |
| C9-H24 | 1.082 |
| C11-H25 | 1.077 |
| C15-H26 | 1.082 |
| C16-H27 | 1.081 |
| C17-H28 | 1.081 |

| angle | value (degrees) |
| --- | --- |
| C1-S2-C3 | 99.6 |
| S2-C3-C4 | 126.4 |
| S2-C3-C18 | 128.0 |
| C4-C3-C18 | 105.6 |
| C3-C4-O5 | 112.5 |
| C4-O5-C6 | 106.0 |
| O5-C6-C7 | 125.5 |
| O5-C6-C18 | 110.6 |
| C7-C6-C18 | 124.0 |
| C6-C7-C8 | 123.4 |
| C6-C7-C15 | 114.9 |
| C8-C7-C15 | 121.6 |
| C7-C8-C9 | 127.0 |
| C8-C9-C10 | 127.8 |

## NC(=O)c1cccc(OCCO)c1

| bond | length (Å) |
| --- | --- |
| N1-C2 | 1.365 |
| C2=O3 | 1.217 |
| C2-C4 | 1.497 |
| C4:C5 | 1.390 |
| C5:C6 | 1.394 |
| C6:C7 | 1.383 |
| C7:C8 | 1.397 |
| C8-O9 | 1.359 |
| O9-C10 | 1.423 |
| C10-C11 | 1.507 |
| C11-O12 | 1.412 |
| C8:C13 | 1.388 |
| C13:C4 | 1.396 |
| N1-H14 | 1.002 |
| N1-H15 | 1.004 |
| C5-H16 | 1.080 |
| C6-H17 | 1.080 |
| C7-H18 | 1.080 |
| C10-H19 | 1.093 |
| C10-H20 | 1.092 |
| C11-H21 | 1.094 |
| C11-H22 | 1.088 |
| O12-H23 | 0.960 |
| C13-H24 | 1.079 |

| angle | value (degrees) |
| --- | --- |
| N1-C2-O3 | 122.0 |
| N1-C2-C4 | 116.1 |
| O3-C2-C4 | 121.9 |
| C2-C4-C5 | 123.0 |
| C2-C4-C13 | 116.5 |
| C5-C4-C13 | 120.6 |
| C4-C5-C6 | 119.4 |
| C5-C6-C7 | 120.5 |
| C6-C7-C8 | 119.9 |
| C7-C8-O9 | 115.8 |
| C7-C8-C13 | 120.2 |
| O9-C8-C13 | 124.1 |
| C8-O9-C10 | 117.6 |
| O9-C10-C11 | 106.0 |

## CC(=O)c1c(O)cc([Si](C)(C)C)c(C(F)(F)F)c1Cc1ccc[nH]1

| bond | length (Å) |
| --- | --- |
| C1-C2 | 1.507 |
| C2=O3 | 1.227 |
| C2-C4 | 1.491 |
| C4:C5 | 1.406 |
| C5-O6 | 1.337 |
| C5:C7 | 1.396 |
| C7:C8 | 1.386 |
| C8-Si9 | 1.915 |
| Si9-C10 | 1.868 |
| Si9-C11 | 1.868 |
| Si9-C12 | 1.872 |
| C8:C13 | 1.421 |
| C13-C14 | 1.506 |
| C14-F15 | 1.334 |
| C14-F16 | 1.342 |
| C14-F17 | 1.350 |
| C13:C18 | 1.401 |
| C18-C19 | 1.523 |
| C19-C20 | 1.498 |
| C20:C21 | 1.376 |
| C21:C22 | 1.423 |
| C22:C23 | 1.371 |
| C23:N24 | 1.369 |
| C18:C4 | 1.416 |
| N24:C20 | 1.369 |
| C1-H25 | 1.088 |
| C1-H26 | 1.088 |
| C1-H27 | 1.086 |
| O6-H28 | 0.978 |
| C7-H29 | 1.079 |
| C10-H30 | 1.087 |
| C10-H31 | 1.092 |
| C10-H32 | 1.092 |
| C11-H33 | 1.091 |
| C11-H34 | 1.086 |
| C11-H35 | 1.092 |
| C12-H36 | 1.090 |
| C12-H37 | 1.092 |
| C12-H38 | 1.090 |
| C19-H39 | 1.083 |
| C19-H40 | 1.084 |
| C21-H41 | 1.077 |
| C22-H42 | 1.075 |
| C23-H43 | 1.075 |
| N24-H44 | 1.003 |

| angle | value (degrees) |
| --- | --- |
| C1-C2-O3 | 117.6 |
| C1-C2-C4 | 122.7 |
| O3-C2-C4 | 119.3 |
| C2-C4-C5 | 116.2 |
| C2-C4-C18 | 125.4 |
| C5-C4-C18 | 118.4 |
| C4-C5-O6 | 123.7 |
| C4-C5-C7 | 120.3 |
| O6-C5-C7 | 116.0 |
| C5-C7-C8 | 122.8 |
| C7-C8-Si9 | 113.4 |
| C7-C8-C13 | 116.4 |
| Si9-C8-C13 | 130.2 |
| C8-Si9-C10 | 112.0 |